Calculated acidities (gas phase, 298.15 K, from a machine-learned potential, ±0.02 eV):

**CC(=O)OC1C=CC1**

{"ion_formed": "[CH2-]C(=O)OC1C=CC1", "atom": "C", "deprotonation_enthalpy_ev": 16.094}

**N#CC1CCC(=O)C(C2CC2)C1**

{"ion_formed": "N#CC1CCC(=O)[C-](C2CC2)C1", "atom": "C", "deprotonation_enthalpy_ev": 15.394}
{"ion_formed": "N#CC1C[CH-]C(=O)C(C2CC2)C1", "atom": "C", "deprotonation_enthalpy_ev": 15.609}
{"ion_formed": "N#C[C-]1CCC(=O)C(C2CC2)C1", "atom": "C", "deprotonation_enthalpy_ev": 15.850}

**CC(=O)NC1CCC=C1CCl**

{"ion_formed": "CC(=O)[N-]C1CCC=C1CCl", "atom": "N", "deprotonation_enthalpy_ev": 15.349}
{"ion_formed": "[CH2-]C(=O)NC1CCC=C1CCl", "atom": "C", "deprotonation_enthalpy_ev": 16.036}

**CCOC(=O)C(N)CN**

{"ion_formed": "CCOC(=O)[C-](N)CN", "atom": "C", "deprotonation_enthalpy_ev": 15.992}
{"ion_formed": "CCOC(=O)C([NH-])CN", "atom": "N", "deprotonation_enthalpy_ev": 16.598}
{"ion_formed": "CCOC(=O)C(N)C[NH-]", "atom": "N", "deprotonation_enthalpy_ev": 16.653}

**CN(C(=O)Nc1onnc1N(O)CCO)C1CS1**

{"ion_formed": "CN(C(=O)[N-]c1onnc1N(O)CCO)C1CS1", "atom": "N", "deprotonation_enthalpy_ev": 13.542}

**CS(=O)(=O)C(O)C(=O)OCC=O**

{"ion_formed": "CS(=O)(=O)[C-](O)C(=O)OCC=O", "atom": "C", "deprotonation_enthalpy_ev": 14.793}
{"ion_formed": "CS(=O)(=O)C(O)C(=O)O[CH-]C=O", "atom": "C", "deprotonation_enthalpy_ev": 14.894}
{"ion_formed": "[CH2-]S(=O)(=O)C(O)C(=O)OCC=O", "atom": "C", "deprotonation_enthalpy_ev": 15.165}

**C#Cc1ccc2cccc(SC)c2c1**

{"ion_formed": "[C-]#Cc1ccc2cccc(SC)c2c1", "atom": "C", "deprotonation_enthalpy_ev": 15.913}

**Oc1ccnc(C2CC2)n1**

{"ion_formed": "[O-]c1ccnc(C2CC2)n1", "atom": "O", "deprotonation_enthalpy_ev": 14.669}

**C=CC(S)OC(=O)Cc1ccc(OC)cc1**

{"ion_formed": "C=CC([S-])OC(=O)Cc1ccc(OC)cc1", "atom": "S", "deprotonation_enthalpy_ev": 14.781}
{"ion_formed": "C=CC(S)OC(=O)[CH-]c1ccc(OC)cc1", "atom": "C", "deprotonation_enthalpy_ev": 15.102}